**Geometry (calculated, isolated molecules, Å, at the energy minimum)**

**O=NOCC(=O)CS, C3H5NO3S**

13
O=NOCC(=O)CS
H 0.2378 1.3285 2.1284
O 0.2887 -1.0333 -1.7748
C 0.3200 0.3284 0.2403
C -0.2449 -0.8838 -0.4783
O 1.3012 0.9082 -0.1544
H -1.3234 -0.7862 -0.5863
C -0.4257 0.7679 1.4772
H -0.0355 -1.7671 0.1324
H -0.8419 -0.0831 2.0158
H -1.1449 2.7245 0.3728
O 2.1203 -1.6670 -2.7024
S -1.8567 1.7734 0.9886
N 1.6050 -1.6106 -1.6594

Rotational constants (GHz): 5.126, 0.736, 0.698

**CC(C)(C)[C@H]1N[C@H]2C[C@H](C#N)C[C@H](O)[C@H]12, C12H20N2O**

35
CC(C)(C)[C@H]1N[C@H]2C[C@H](C#N)C[C@H](O)[C@H]12
C -0.3120 0.4979 -2.6226
H -0.2699 1.2349 1.2993
H 1.4594 -1.1084 3.5318
H 0.0257 -0.0982 3.3156
C -0.2370 0.9132 -1.1771
H -1.6462 -1.8383 0.4051
C -1.6687 -0.2477 -2.7476
C 1.4949 0.0847 1.7247
H -0.2839 1.3271 -3.3295
H 2.0755 -1.7187 0.6515
C -2.7771 0.7170 -2.7424
H 0.4451 -1.0168 -0.6201
H 2.9830 -0.2716 0.1942
N 0.9768 1.3666 -0.4569
N -3.6576 1.4668 -2.7636
H 0.2295 -1.5636 2.3513
H -2.9192 -1.7249 -1.7772
H -1.0872 1.5650 -0.9484
H 0.4999 -0.1911 -2.8612
C -1.9001 -1.3462 -1.6755
C 2.2061 1.2758 2.3645
C -0.2760 -0.2853 -0.2471
H -1.7109 -0.7366 -3.7223
H 1.0207 2.3712 -0.3321
O -2.5663 0.0089 0.2791
H 1.4931 1.9322 2.8667
H 2.9334 0.9380 3.1039
H 3.3066 -1.0840 1.7349
C 2.5251 -0.7997 1.0292
H -3.4555 -0.3237 0.1406
C 0.4596 0.6279 0.7493
H -1.2301 -2.1768 -1.9080
H 2.7379 1.8566 1.6097
C -1.6322 -0.9349 -0.2143
C 0.7575 -0.7171 2.7943

Rotational constants (GHz): 1.253, 0.369, 0.346

**NCC(F)(F)[C@]1(O)CSC[C@]2(S)O[C@H](N)OC[C@H]21, C9H16F2N2O3S2**

34
NCC(F)(F)[C@]1(O)CSC[C@]2(S)O[C@H](N)OC[C@H]21
S -1.4069 -2.3737 0.8579
H 1.4737 0.6281 -1.7901
H -1.6265 -0.1576 1.7726
H -3.1119 2.7472 -1.1133
H 0.5025 -1.7381 2.1606
S 1.0646 -2.1930 -1.5028
O 2.4016 -1.2740 0.6249
C 3.2487 -0.4235 -0.1204
C 0.3522 -2.2020 1.1841
C -1.5333 1.5558 -0.4292
H 0.7807 -3.2026 1.2079
F -1.1142 2.2673 0.6630
H 5.1765 0.0749 -0.0142
N -3.7492 1.6821 0.6414
H 0.5508 0.4347 1.0952
O 2.7260 0.8791 -0.1461
H -4.7426 1.7419 0.4699
H -1.3258 -1.4174 -1.4498
H -3.5030 2.4567 1.2420
C -1.8128 -0.6202 0.8041
H 4.4277 -0.0341 1.4382
H -3.3829 1.0149 -1.3084
N 4.5087 -0.4593 0.5232
H 1.7987 -3.2174 -1.0493
O -1.3127 -0.4566 -1.5626
H 1.1519 1.9874 -0.7028
C 1.4337 0.9437 -0.7441
C 0.4799 0.0694 0.0665
C 1.0732 -1.3552 0.1435
H 3.3322 -0.7992 -1.1438
H -2.8792 -0.5620 0.6098
C -3.0259 1.7764 -0.6177
C -1.0278 0.1038 -0.2995
F -0.9286 2.1225 -1.5110

Rotational constants (GHz): 0.545, 0.289, 0.233